Calculated geometry and vibrations (isolated molecules, Å, at the energy minimum)

**O=S(=O)(NC#Cc1nsc(F)n1)c1nnc(B(O)O/C=N\O)s1, C7H4BFN6O5S3**

Vibrational wavenumbers, cm⁻¹: 5, 10, 13, 34, 37, 45, 53, 66, 80, 111, 121, 124, 184, 194, 221, 253, 259, 274, 309, 335, 354, 357, 375, 381, 414, 418, 442, 464, 504, 519, 542, 576, 591, 598, 606, 621, 639, 644, 649, 679, 688, 727, 762, 800, 815, 834, 850, 876, 949, 951, 1031, 1094, 1101, 1134, 1155, 1173, 1224, 1267, 1339, 1348, 1361, 1392, 1406, 1413, 1465, 1469, 1475, 1509, 1574, 1730, 2338, 3237, 3563, 3809, 3843
Zero-point energy: 92.6 kcal/mol
Entropy at 298.15 K (vibrations below 60 cm^-1 counted as 60): 663.9 J/(mol K)
Rotational constants (GHz): 0.208, 0.115, 0.084

27
C7H4BFN6O5S3
H 4.2148 4.0714 -2.2013
S -0.7324 -3.3008 -3.8768
B 0.1547 3.0954 0.2355
C 0.1839 -0.2961 2.1599
O 0.4160 -1.7614 4.2990
H -1.5126 -2.7379 2.9913
N -0.9845 0.2600 2.3200
S 1.2900 0.5689 1.1902
C 0.0592 1.7523 1.0355
N 2.5583 4.7651 -1.7649
S 0.5597 -1.8601 2.8938
H 0.7031 5.2327 -1.1159
O 1.3289 3.3621 -0.4010
C -1.0111 -3.1643 -0.1104
C -0.8918 -3.0116 1.0783
N -2.2460 -4.0566 -1.9887
C -2.1273 -4.0900 -3.2704
N -0.6964 -2.8150 2.3988
F -2.9959 -4.6768 -4.0545
N -1.0541 1.4470 1.6688
N -0.2603 -2.8876 -2.3508
O 3.4933 3.7365 -1.6647
O -0.8953 3.9364 0.1941
O 1.7416 -2.3098 2.2556
C -1.1585 -3.3633 -1.5121
H -1.6390 3.5953 0.7017
C 1.5019 4.5078 -1.1109

**O=S(=O)(N/C(=N/O)c1cc2cnsc2cc1S)c1cncnn1, C11H8N6O3S3**

Vibrational wavenumbers, cm⁻¹: 13, 39, 48, 54, 64, 108, 117, 137, 151, 165, 187, 195, 234, 259, 270, 289, 300, 324, 340, 356, 368, 372, 389, 409, 430, 442, 469, 491, 529, 571, 581, 601, 622, 633, 651, 674, 693, 724, 727, 764, 769, 776, 793, 830, 881, 887, 908, 925, 940, 947, 976, 1010, 1029, 1041, 1076, 1112, 1113, 1143, 1176, 1214, 1222, 1243, 1270, 1296, 1331, 1341, 1355, 1386, 1410, 1421, 1438, 1458, 1462, 1511, 1546, 1575, 1592, 1639, 1699, 2697, 3193, 3198, 3200, 3204, 3215, 3534, 3827
Zero-point energy: 125.2 kcal/mol
Entropy at 298.15 K (vibrations below 60 cm^-1 counted as 60): 609.9 J/(mol K)
Rotational constants (GHz): 0.356, 0.156, 0.149

31
C11H8N6O3S3
H -1.8964 0.2495 2.1862
N 0.5867 1.5375 1.5731
N 1.6294 -0.3489 2.2321
N 2.0325 1.2634 -3.1396
N 3.6379 1.3932 -1.3679
H 0.0814 1.7446 -2.6174
N 2.7052 1.7997 -0.5139
O 0.5543 3.7784 0.6285
C 1.4663 1.9190 -0.9609
S 1.4089 -1.6785 -0.9363
C 1.1042 1.6493 -2.2798
S -4.0448 -2.5534 -0.9074
C -0.4364 -0.6207 0.8919
C -2.7891 -1.0828 0.7387
S 0.2646 2.4448 0.2376
H 1.3417 1.9516 2.1097
O 1.5673 -1.7453 2.3114
H 2.3009 -1.9450 2.8991
H -4.6483 -0.4741 1.8149
H 2.0697 -1.8895 0.2085
N -4.9564 -1.7662 0.2416
C -2.5419 -1.9188 -0.3610
C -4.1928 -1.0476 1.0194
C -1.2446 -2.1294 -0.8373
C -0.1933 -1.4821 -0.2104
O -0.9979 2.0697 -0.2970
C -1.7217 -0.4270 1.3606
C 3.2602 1.1476 -2.6224
H 4.0482 0.8195 -3.2845
C 0.6531 0.1279 1.5549
H -1.0489 -2.7866 -1.6724

**O=S(=O)(N/C(=N/O)c1ccsn1)c1ccncn1, C8H7N5O3S2**

Vibrational wavenumbers, cm⁻¹: 17, 35, 38, 50, 100, 122, 155, 183, 187, 244, 260, 293, 327, 333, 351, 366, 385, 428, 486, 497, 532, 562, 569, 586, 610, 672, 676, 723, 754, 767, 779, 788, 853, 861, 882, 894, 918, 940, 982, 1005, 1021, 1050, 1087, 1097, 1156, 1158, 1178, 1214, 1236, 1287, 1320, 1348, 1399, 1410, 1417, 1441, 1487, 1492, 1515, 1601, 1611, 1702, 3186, 3201, 3234, 3249, 3292, 3548, 3844
Zero-point energy: 104.3 kcal/mol
Entropy at 298.15 K (vibrations below 60 cm^-1 counted as 60): 531.9 J/(mol K)
Rotational constants (GHz): 0.616, 0.224, 0.211

25
C8H7N5O3S2
H -0.9608 1.6943 -3.2103
H -1.8452 0.1792 4.4683
C -1.0597 0.1095 3.7275
C 0.5631 0.3739 -2.2896
C 0.8382 0.9690 2.8437
S 0.1983 -2.2007 0.6996
N -1.3081 -0.1142 -0.7175
N 0.9646 0.0270 1.9094
O -1.0700 -2.8266 0.5746
C -0.1512 -0.3460 -1.2160
C 0.0540 1.3448 -3.1928
N 0.5830 -1.4073 -0.6786
N -0.1244 1.0600 3.7612
C 1.0491 1.7618 -4.0347
H -2.7985 0.9673 -0.8678
H 1.5975 1.7384 2.8578
H 1.5790 -1.3526 -0.8532
H -1.8076 -1.6811 2.7441
S 2.4871 0.9500 -3.6522
C -1.0464 -0.9190 2.7938
N 1.8484 0.0733 -2.4345
O -1.9593 0.9586 -1.3329
H 0.9867 2.4857 -4.8300
C 0.0151 -0.8995 1.9082
O 1.3672 -2.9459 1.0221

**O=S(=O)(NC(F)(F)F)C1CCCC1, C6H10F3NO2S**

Vibrational wavenumbers, cm⁻¹: 37, 51, 54, 71, 143, 164, 235, 258, 284, 301, 331, 379, 440, 468, 521, 527, 564, 592, 632, 635, 709, 721, 840, 866, 886, 925, 932, 938, 952, 969, 1038, 1053, 1103, 1157, 1166, 1201, 1211, 1219, 1240, 1267, 1294, 1304, 1310, 1332, 1356, 1356, 1366, 1411, 1450, 1491, 1497, 1499, 1519, 3044, 3058, 3067, 3068, 3104, 3112, 3116, 3125, 3132, 3593
Zero-point energy: 109.6 kcal/mol
Entropy at 298.15 K (vibrations below 60 cm^-1 counted as 60): 468.4 J/(mol K)
Rotational constants (GHz): 1.440, 0.456, 0.415

23
C6H10F3NO2S
H 2.4889 0.6650 -2.0959
F -0.1950 -3.1625 2.7363
O -2.4251 -0.0359 0.9070
H -1.4008 1.8533 -0.8623
C -0.3395 1.7862 -0.6305
F -0.5038 -1.0379 3.0159
H -0.8533 -2.7739 0.4221
N -0.7464 -1.9297 0.9661
O -1.5390 -1.0686 -1.1736
H 0.1293 0.7694 1.2625
F -2.1766 -2.3514 2.7264
H 1.9972 -0.3848 0.3506
H 2.3828 1.7790 -0.7337
H 0.0915 1.0174 -2.5990
H -0.0782 2.6688 -0.0479
H 1.0368 -0.9327 -1.0196
C -0.9211 -2.1122 2.3539
C 0.0141 0.5310 0.2069
C 0.5521 1.6832 -1.8679
C 1.8261 1.0464 -1.3219
C 1.2934 -0.0641 -0.4132
S -1.3505 -0.5946 0.1597
H 0.7171 2.6486 -2.3419